**Bond dissociation enthalpies of CC(=O)NN1CCC(c2ccccc2)C1, computed (gas phase, 298.15 K, ±3 kJ/mol)**

| bond | radicals formed | bond dissociation enthalpy (kJ/mol) |
| --- | --- | --- |
| N-N | CC([NH])=O + c1ccc(C2CC[N]C2)cc1 | 288.8 |
| C-N | acetyl radical, C[C]=O + [NH]N1CCC(c2ccccc2)C1 | 315.2 |
| N-H | CC(=O)[N]N1CCC(c2ccccc2)C1 + hydrogen atom, [H] | 336.9 |
| C-H | CC(=O)NN1CC[C](c2ccccc2)C1 + hydrogen atom, [H] | 353.2 |
| C-C | methyl radical, [CH3] + O=[C]NN1CCC(c2ccccc2)C1 | 365.7 |
| C-H | CC(=O)NN1[CH]C(c2ccccc2)CC1 + hydrogen atom, [H] | 386.5 |
| C-H | CC(=O)NN1[CH]CC(c2ccccc2)C1 + hydrogen atom, [H] | 387.5 |
| C-H | CC(=O)NN1C[CH]C(c2ccccc2)C1 + hydrogen atom, [H] | 409.1 |
| C-H | [CH2]C(=O)NN1CCC(c2ccccc2)C1 + hydrogen atom, [H] | 410.9 |
| C-C | CC(=O)NN1C[CH]CC1 + phenyl radical, [c]1ccccc1 | 419.7 |
| C-H | CC(=O)NN1CCC(c2[c]cccc2)C1 + hydrogen atom, [H] | 468.1 |
| C-H | CC(=O)NN1CCC(c2c[c]ccc2)C1 + hydrogen atom, [H] | 470.2 |
| C-H | CC(=O)NN1CCC(c2cc[c]cc2)C1 + hydrogen atom, [H] | 472.2 |